Computed bonds broken and formed (gas phase, 298.15 K, bond dissociation enthalpies in kcal/mol, ±0.6 kcal/mol)

COC(=O)c1nccc(C(N)=O)n1 + ClCl (chlorine) -> Cl (hydrogen chloride) + COC(=O)c1nc(Cl)cc(C(N)=O)n1
Broken: H-C in COC(=O)c1nccc(C(N)=O)n1 107.7, Cl-Cl in ClCl (chlorine) 57.8
Formed: H-Cl in Cl (hydrogen chloride) 103.0, C-Cl in COC(=O)c1nc(Cl)cc(C(N)=O)n1 92.3
ΔH = 165.5 - 195.3 = -29.8 kcal/mol